**Calculated enthalpies of isomers of C10H11FN2 (gas phase, 298.15 K, ±1 kJ/mol)**

isomer: enthalpy above the lowest of these (kJ/mol)
Nc1ccc(/N=C\C=C/CF)cc1: 22.1
Nc1ccc(/N=C\C=C\CF)cc1: 13.5
Nc1ccc(/N=C/C=C\CF)cc1: 6.2
Nc1ccc(/N=C/C=C/CF)cc1: 0.0